A relaxed molecule, calculated positions (Å). Atoms in no particular order

20
C8H9NO2
O 2.277 0.570 -0.872
C 1.991 -0.405 0.088
H 0.984 -1.645 -1.314
C -1.984 1.167 -1.287
C -2.561 0.232 0.701
H -1.235 -1.224 1.550
C -0.808 0.431 -1.357
H 1.515 -0.438 2.270
H -3.277 0.168 1.510
C 0.774 -1.247 -0.322
H -0.138 0.550 -2.196
H 2.846 -1.086 0.198
C -1.410 -0.547 0.724
H 2.282 1.417 -0.405
O 1.885 1.426 1.599
C -0.501 -0.455 -0.327
H 0.685 -2.093 0.363
N -2.860 1.082 -0.282
C 1.774 0.235 1.437
H -2.238 1.859 -2.078

Bonds of each atom but hydrogen, with their lengths:
O1: C2 1.398, H14 0.967
C2: O1 1.398, C10 1.536, H12 1.099, C19 1.509
C4: C7 1.389, N18 1.336, H20 1.081
C5: H9 1.082, C13 1.390, N18 1.333
C7: C4 1.389, H11 1.080, C16 1.393
C10: C2 1.536, H3 1.089, C16 1.501, H17 1.092
C13: C5 1.390, H6 1.082, C16 1.393
O15: C19 1.207
C16: C7 1.393, C10 1.501, C13 1.393
N18: C4 1.336, C5 1.333
C19: C2 1.509, H8 1.102, O15 1.207

Double bond: O15=C19
Aromatic bonds: C4:C7, C4:N18, C5:C13, C5:N18, C7:C16, C13:C16

SMILES: O=C[C@H](O)Cc1ccncc1

Atoms in the order of the SMILES: O15, C19, C2, O1, C10, C16, C13, C5, N18, C4, C7